**Computed reaction thermochemistry (gas phase, 298.15 K, from a machine-learned potential, ±1.5 kJ/mol)**

| reaction | type | reaction enthalpy (kJ/mol) | ΔG (kJ/mol) |
| --- | --- | --- | --- |
| ONCS → ON=CS + [H][H] | reverse of the hydrogenation of the C=N bond | 54.4 | 19.3 |